Computed geometry (gas phase, Å, at the energy minimum)

22
C9H10BrNO
H 1.737 -1.330 -3.126
Br 0.922 4.111 -0.250
H -0.876 2.149 -0.179
C -0.157 -2.037 -2.337
H 2.283 2.880 1.500
C 0.925 -1.230 -2.429
C -1.161 -0.642 1.604
C -1.162 0.150 0.321
H -0.478 -2.910 -2.875
C 0.759 -0.223 -1.421
N -0.686 1.504 0.575
H 0.857 0.922 1.852
H 1.417 0.597 -1.195
C -0.413 -0.506 -0.796
C 0.551 1.689 1.154
H -2.205 0.248 0.006
H -0.545 -2.290 2.751
C 1.360 2.737 0.969
H -1.763 -0.214 2.396
C -0.492 -1.775 1.803
H 0.116 -2.218 1.025
O -0.989 -1.611 -1.346

Structure: C=C[C@@H](N/C=C\Br)c1ccco1